**Bonds broken and formed, calculated (isolated molecules, 298.15 K, bond dissociation enthalpies in kcal/mol, from a machine-learned potential, ±0.5 kcal/mol)**

O=C(O)C1CC1=O + ammonia (N) -> hydroxylamine (NO) + O=CC1CC1=O: ΔH 62.6 kcal/mol
  broken: O-C in O=C(O)C1CC1=O 109.0, N-H in ammonia (N) 107.2
  formed: O-N in hydroxylamine (NO) 63.6, C-H in O=CC1CC1=O 90.0